## Computed reaction energies (isolated molecules, 298.15 K, machine-learned potential, ±0.02 eV)

reaction,ΔH (eV),Gibbs energy of reaction (eV)
C=Cc1ncc[nH]1 + BrBr -> BrCC(Br)c1ncc[nH]1,-1.086,-0.593
C=Cc1ncc[nH]1 + O -> CC(O)c1ncc[nH]1,-0.455,0.025
C=Cc1ncc[nH]1 + C -> C=C + Cc1ncc[nH]1,0.296,0.235
C=Cc1ncc[nH]1 + Br -> CC(Br)c1ncc[nH]1,-0.714,-0.245